Conformers (calculated, gas phase, atoms numbered as in the SMILES, hydrogens last, from a machine-learned potential, ±0.1 kcal/mol)

C[C@H]1CCC[C@H](OC(=O)[C@@H]2[C@@H](C)CCC[C@H]2F)C1:

conformer,shape,energy above the lowest (kcal/mol)
1,C5-C6-O7-C8 80°; C6-O7-C8-O9 0°; O7-C8-C10-C11 66°; C1 on C2 equatorial; O7 on C6 axial; C8 on C10 equatorial; C12 on C11 equatorial; F17 on C16 equatorial,0.00
2,C5-C6-O7-C8 157°; C6-O7-C8-O9 0°; O7-C8-C10-C11 -112°; C1 on C2 axial; O7 on C6 equatorial; C8 on C10 equatorial; C12 on C11 equatorial; F17 on C16 equatorial,1.08
3,C5-C6-O7-C8 158°; C6-O7-C8-O9 -3°; O7-C8-C10-C11 70°; C1 on C2 axial; O7 on C6 equatorial; C8 on C10 equatorial; C12 on C11 equatorial; F17 on C16 equatorial,1.80
4,C5-C6-O7-C8 -64°; C6-O7-C8-O9 1°; O7-C8-C10-C11 -119°; C1 on C2 axial; O7 on C6 equatorial; C8 on C10 equatorial; C12 on C11 equatorial; F17 on C16 equatorial,3.93

C[C@H]1CCC[C@H](OCCc2ccc3ccccc3c2)C[C@@H]1N:

conformer,shape,energy above the lowest (kcal/mol)
1,C5-C6-O7-C8 155°; C6-O7-C8-C9 -100°; O7-C8-C9-C10 63°; C8-C9-C10-C11 78°; C20-C21-N22-H48 -179°,0.00
2,C5-C6-O7-C8 169°; C6-O7-C8-C9 -165°; O7-C8-C9-C10 66°; C8-C9-C10-C11 -79°; C20-C21-N22-H48 173°,0.56
3,C5-C6-O7-C8 172°; C6-O7-C8-C9 178°; O7-C8-C9-C10 -66°; C8-C9-C10-C11 -91°; C20-C21-N22-H48 173°,0.67
4,C5-C6-O7-C8 81°; C6-O7-C8-C9 -151°; O7-C8-C9-C10 66°; C8-C9-C10-C11 -85°; C20-C21-N22-H48 53°,0.74
5,C5-C6-O7-C8 170°; C6-O7-C8-C9 -172°; O7-C8-C9-C10 178°; C8-C9-C10-C11 -82°; C20-C21-N22-H48 -62°,1.35

C[C@H]1CCC[C@@H](OCCc2ccc3ccccc3c2)C[C@H]1N:

conformer,shape,energy above the lowest (kcal/mol)
1,C5-C6-O7-C8 -153°; C6-O7-C8-C9 -173°; O7-C8-C9-C10 60°; C8-C9-C10-C11 -90°; C20-C21-N22-H48 -29°,0.00
2,C5-C6-O7-C8 -82°; C6-O7-C8-C9 -102°; O7-C8-C9-C10 58°; C8-C9-C10-C11 -95°; C20-C21-N22-H48 -163°,0.56
3,C5-C6-O7-C8 -65°; C6-O7-C8-C9 -162°; O7-C8-C9-C10 65°; C8-C9-C10-C11 -80°; C20-C21-N22-H48 38°; hydrogen bond N22-H···O7 2.27 Å,1.57
4,C5-C6-O7-C8 -53°; C6-O7-C8-C9 -64°; O7-C8-C9-C10 -176°; C8-C9-C10-C11 82°; C20-C21-N22-H48 -29°; hydrogen bond N22-H···O7 2.28 Å,2.48
5,C5-C6-O7-C8 -165°; C6-O7-C8-C9 171°; O7-C8-C9-C10 -180°; C8-C9-C10-C11 -74°; C20-C21-N22-H48 -175°,3.67

C[C@H]1CCC[C@H](Oc2ccccc2)CC1:

conformer,shape,energy above the lowest (kcal/mol)
1,C5-C6-O7-C8 77°; C6-O7-C8-C9 0°,0.00
2,C5-C6-O7-C8 159°; C6-O7-C8-C9 -4°,0.46
3,C5-C6-O7-C8 163°; C6-O7-C8-C9 -9°,0.68
4,C5-C6-O7-C8 160°; C6-O7-C8-C9 -4°,0.70

C[C@H]1CCC[C@@H](Oc2ccccc2)CC1:

conformer,shape,energy above the lowest (kcal/mol)
1,C5-C6-O7-C8 -158°; C6-O7-C8-C9 1°,0.00
2,C5-C6-O7-C8 -77°; C6-O7-C8-C9 2°,0.32
3,C5-C6-O7-C8 -164°; C6-O7-C8-C9 1°,0.34
4,C5-C6-O7-C8 -76°; C6-O7-C8-C9 177°,0.67
5,C5-C6-O7-C8 -71°; C6-O7-C8-C9 170°,0.88

C[C@H]1CCC[C@@H](P(C)C)[C@H](COc2cccnc2S(C)(=O)=O)OC1:

conformer,shape,energy above the lowest (kcal/mol)
1,C5-C6-P7-C8 -55°; C6-C10-C11-O12 -51°; C10-C11-O12-C13 175°; C11-O12-C13-C14 3°; N17-C18-S19-C20 -3°,0.00
2,C5-C6-P7-C8 38°; C6-C10-C11-O12 -50°; C10-C11-O12-C13 158°; C11-O12-C13-C14 17°; N17-C18-S19-C20 112°,1.60
3,C5-C6-P7-C8 -71°; C6-C10-C11-O12 62°; C10-C11-O12-C13 -170°; C11-O12-C13-C14 -12°; N17-C18-S19-C20 0°,1.62
4,C5-C6-P7-C8 41°; C6-C10-C11-O12 175°; C10-C11-O12-C13 -170°; C11-O12-C13-C14 -6°; N17-C18-S19-C20 -117°,4.05
5,C5-C6-P7-C8 -62°; C6-C10-C11-O12 179°; C10-C11-O12-C13 -66°; C11-O12-C13-C14 -21°; N17-C18-S19-C20 -115°,4.47